## Enthalpies of isomers (calculated, gas phase, 298.15 K)

### C7H10O3 (±0.2 kcal/mol)

| isomer | relative enthalpy (kcal/mol) |
| --- | --- |
| CC(=O)[C@@H]1C[C@@H](C=O)CO1 | 0.7 |
| CC(=O)[C@@H]1C[C@H](C=O)CO1 | 0.0 |

### C11H13NO (±0.2 kcal/mol)

| isomer | relative enthalpy (kcal/mol) |
| --- | --- |
| C(=C/C1CCC1)/C=N\c1ccco1 | 6.2 |
| C(/C=C/C1CCC1)=N/c1ccco1 | 3.9 |
| C(=C/C1CCC1)/C=N/c1ccco1 | 1.7 |
| C(=C\C1CCC1)/C=N/c1ccco1 | 0.0 |

### C6H10O3S (±0.2 kcal/mol)

| isomer | relative enthalpy (kcal/mol) |
| --- | --- |
| C=C[C@@H](O)O/C=C\[S@@](C)=O | 0.4 |
| C=C[C@@H](O)O/C=C/[S@@](C)=O | 0.2 |
| C=C[C@@H](O)O/C=C\[S@](C)=O | 0.1 |
| C=C[C@@H](O)O/C=C/[S@](C)=O | 0.0 |

### C16H21N3O4S (±1 kcal/mol)

| isomer | relative enthalpy (kcal/mol) |
| --- | --- |
| CC(=O)c1cnc(C(=O)[C@@]2(N(C)C)CS[C@H](O)[C@@H]3OCC[C@@H]32)cn1 | 32.4 |
| C[C@@]1(C(=O)OCCO[C@@H](O)c2nsc3cccnc23)CCCNC1 | 0.0 |

### C14H25NS (±0.7 kcal/mol)

| isomer | relative enthalpy (kcal/mol) |
| --- | --- |
| CC(C)[C@@H]1CCCN[C@@H]1SC[C@]12CC[C@H]1C2 | 45.6 |
| C=CCN(C)[C@@H]1CC[C@H]2C[C@@H](C)SC[C@@H]2C1 | 20.1 |
| C1CCC(NC[C@@]23CCC[C@@H]2CCSC3)C1 | 8.6 |
| C1CC[C@@H]2CCN[C@@H]3CCCC[C@H]3[C@@H]2SC1 | 7.5 |
| C1CCC[C@@H]2S[C@@H]3NCCC[C@H]3C[C@@H]2CC1 | 6.8 |
| C1CCC(N[C@@]23CCCC[C@H]2SCCC3)C1 | 0.7 |
| C[C@@H](C1CCCC1)[C@@H]1N[C@@H]2CCCC[C@@H]2S1 | 0.0 |
| C[C@@]12CSC[C@@H](N)[C@@H]1[C@H]1CCCCC[C@@H]1C2 | 0.0 |

### C6H11NO3 (±0.5 kcal/mol)

| isomer | relative enthalpy (kcal/mol) |
| --- | --- |
| COCCC(=O)C(=O)CN | 38.2 |
| COC/C(O)=C/C(=O)CN | 32.4 |
| COCC/N=C/OC(C)=O | 32.4 |
| COC(=O)C/N=C/CCO | 27.7 |
| NCC(=O)C(=O)CCCO | 25.7 |
| NCCC(=O)C(=O)CCO | 24.5 |
| COCC(=O)CNC(C)=O | 19.8 |
| CO/C(O)=C/C(=O)CCN | 19.7 |
| CN(C)/C(O)=C/C(=O)CO | 18.8 |
| COCCC(=O)/C=C(/N)O | 17.8 |
| NC(=O)CC(=O)CCCO | 2.4 |
| NCCC(=O)CCC(=O)O | 0.0 |

### C13H20F3NO2S2 (±0.9 kcal/mol)

| isomer | relative enthalpy (kcal/mol) |
| --- | --- |
| CO[C@@H]1NC[C@@H](OC(F)(F)F)CC[C@H]2SCS[C@@H]3CC[C@@]123 | 38.0 |
| C[C@@]1(OC(F)(F)F)CCS[C@@H]2CS[C@]3(N)CCOC[C@H]3[C@@H]21 | 0.0 |

### C12H12O2S (±0.7 kcal/mol)

| isomer | relative enthalpy (kcal/mol) |
| --- | --- |
| CC#CCOC(=S)COc1ccccc1 | 36.9 |
| C#CC/C=C/c1cccc(S(C)(=O)=O)c1 | 33.2 |
| C#Cc1cccc(/C=C/CS(C)(=O)=O)c1 | 28.6 |
| C=C/C=C(\C(=O)c1ccccc1)[S@@](C)=O | 17.4 |
| C=C/C=C(\Oc1ccccc1)C(=O)SC | 2.7 |
| O=CC[C@@H](Cc1ccco1)c1cccs1 | 0.0 |